Binding of pairs of molecules, computed (isolated molecules, best geometry found, against the relaxed molecules far apart, ±0.4 kJ/mol)

pair: interaction energy (kJ/mol); closest contact
C#C/C=C/S with CC: -8.1; H···H 2.69 Å
CCCC(F)F with CC=O: -16.6; H···O 2.58 Å
FCCC(Cl)Cl with CC#N: -20.5; H···N 2.44 Å
C/N=C(/N)CF with Fc1ccccc1: -21.3; H···F 2.73 Å
[C-]#N with C=C: -21.8; N···H 2.45 Å
F[SiH2]OCCCl with c1ccncc1: -21.9; O···H 2.45 Å
O=COCO with CSC: -25.3; H···S 2.29 Å
N#CCCCN with c1ccncc1: -29.3; H···N 2.25 Å
NCN with Oc1ccccc1: -41.7; N···H 1.83 Å
O=C[O-] with CN: -49.5; O···H 2.14 Å
O=c1cccc[nH]1 with CS(C)=O: -58.1; H···O 1.78 Å
C[NH3+] with CNC(C)=O: -134.5; H···O 1.54 Å

17
C#C/C=C/S and CC, interaction energy -8.1 kJ/mol
C 0.8971 -2.5116 -2.0437
C 1.1310 -1.4730 -1.4722
C 1.3779 -0.2357 -0.8163
C 2.1811 -0.1391 0.2544
S 2.5383 1.3073 1.1577
H 0.6995 -3.4276 -2.5420
H 0.8782 0.6413 -1.2084
H 2.6772 -1.0160 0.6481
H 1.7765 2.1345 0.4320
C -1.5575 0.4941 1.4239
C -1.9805 0.6857 -0.0257
H -1.8518 1.3449 2.0369
H -2.0175 -0.3959 1.8506
H -0.4776 0.3805 1.5090
H -1.6878 -0.1666 -0.6377
H -1.5239 1.5771 -0.4566
H -3.0602 0.8003 -0.1100

21
CCCC(F)F and CC=O, interaction energy -16.6 kJ/mol
C 2.1956 1.6081 0.9915
C 0.9805 1.6121 0.0755
C 0.9368 0.3612 -0.7907
C -0.2351 0.3187 -1.7288
F -1.4109 0.4257 -1.0340
F -0.2052 1.3756 -2.5889
H 3.1195 1.5742 0.4135
H 2.2240 2.5003 1.6150
H 2.1855 0.7388 1.6495
H 0.9981 2.4957 -0.5631
H 0.0678 1.6718 0.6695
H 0.8889 -0.5400 -0.1777
H 1.8402 0.2878 -1.4000
H -0.2900 -0.5936 -2.3187
C -2.0003 -1.6392 1.2869
C -1.7493 -2.4190 0.0368
O -0.6591 -2.5869 -0.4575
H -2.5291 -2.2636 2.0073
H -2.6471 -0.7951 1.0477
H -1.0672 -1.2804 1.7108
H -2.6438 -2.8521 -0.4444

17
FCCC(Cl)Cl and CC#N, interaction energy -20.5 kJ/mol
F -1.4984 -3.1953 0.4412
C -1.0023 -2.3266 -0.5267
C -1.2569 -0.9030 -0.0994
C -0.6325 -0.5814 1.2407
Cl -1.0804 1.0637 1.7437
Cl 1.1409 -0.7336 1.1935
H -1.5170 -2.5411 -1.4609
H 0.0598 -2.5332 -0.6389
H -0.8718 -0.2208 -0.8571
H -2.3308 -0.7396 -0.0045
H -0.9706 -1.2498 2.0228
C 1.9243 2.5501 -0.1536
C 1.1509 1.9020 -1.2050
N 0.5342 1.3838 -2.0335
H 2.2678 3.5231 -0.4938
H 1.3021 2.6692 0.7295
H 2.7808 1.9326 0.1022